Geometry, computed (isolated molecules, Å, at the energy minimum)

20
C7H11FO
H -1.22 -2.12 -0.87
C -0.91 -1.75 0.11
C 0.46 -1.03 0.02
C 0.20 0.42 0.45
H 0.88 2.48 0.11
H 3.08 1.95 -0.94
C -1.29 0.62 0.16
H 1.21 -1.51 0.64
H -0.91 -2.59 0.80
H -1.44 0.75 -0.91
O 1.17 1.35 -1.65
H 0.81 -1.05 -1.01
H 2.72 0.15 -0.84
H -1.74 1.46 0.69
F -1.95 -0.73 1.99
C -1.90 -0.70 0.58
H 0.36 0.52 1.53
H -2.92 -0.86 0.24
C 1.05 1.46 -0.23
C 2.34 1.17 -0.85

Structure: F[C@@H]1CC[C@@H]([C@H]2CO2)C1

20
C7H11FO
H 2.06 -1.79 0.57
C -0.94 1.53 0.07
F 1.89 -0.42 -0.88
H -1.54 -0.10 1.27
C 0.15 2.34 -0.45
H 0.50 -0.74 2.07
H -1.94 -1.29 -0.74
H 0.42 -2.46 -1.39
C 0.13 -1.94 -0.48
H 1.15 1.92 -0.51
H -0.06 3.14 -1.15
C 0.62 -0.22 1.11
C 1.28 -1.17 0.13
H -0.20 -2.69 0.25
C -0.94 -0.87 -0.68
C -0.77 0.10 0.52
H 1.22 0.66 1.30
H -1.94 1.77 -0.27
H -0.75 -0.34 -1.61
O -0.35 2.55 0.87

Structure: F[C@@H]1CC[C@H]([C@@H]2CO2)C1